## Conformers, calculated (isolated molecules, atoms numbered as in the SMILES, hydrogens last, machine-learned potential, ±0.4 kJ/mol)

### NCCCc1cccc(C(=O)O)c1

conformer  shape                                                                                        ΔE (kJ/mol)
1          H14-N1-C2-C3 177°; N1-C2-C3-C4 -59°; C2-C3-C4-C5 -61°; C3-C4-C5-C6 98°; C8-C9-C10-O11 -178°  0.0
2          H14-N1-C2-C3 69°; N1-C2-C3-C4 59°; C2-C3-C4-C5 61°; C3-C4-C5-C6 81°; C8-C9-C10-O11 0°        0.8
3          H14-N1-C2-C3 -68°; N1-C2-C3-C4 -63°; C2-C3-C4-C5 179°; C3-C4-C5-C6 95°; C8-C9-C10-O11 -179°  3.6
4          H14-N1-C2-C3 173°; N1-C2-C3-C4 -63°; C2-C3-C4-C5 -180°; C3-C4-C5-C6 92°; C8-C9-C10-O11 0°    3.8
5          H14-N1-C2-C3 75°; N1-C2-C3-C4 -61°; C2-C3-C4-C5 -59°; C3-C4-C5-C6 112°; C8-C9-C10-O11 -179°  4.2

### CS(=O)(=O)[C@@](N)(C#N)COC(F)(F)F

conformer  shape                                                                                                                               ΔE (kJ/mol)
1          C1-S2-C5-N6 -166°; S2-C5-N6-H18 -58°; S2-C5-C9-O10 -62°; C5-C9-O10-C11 -176°; C9-O10-C11-F12 -178°                                  0.0
2          C1-S2-C5-N6 -66°; S2-C5-N6-H18 -60°; S2-C5-C9-O10 174°; C5-C9-O10-C11 179°; C9-O10-C11-F12 -61°                                     4.3
3          C1-S2-C5-N6 -161°; S2-C5-N6-H18 171°; S2-C5-C9-O10 -69°; C5-C9-O10-C11 -180°; C9-O10-C11-F12 -180°; hydrogen bond N6-H···O4 2.28 Å  9.3
4          C1-S2-C5-N6 -166°; S2-C5-N6-H18 -62°; S2-C5-C9-O10 -173°; C5-C9-O10-C11 -174°; C9-O10-C11-F12 62°                                   11.4
5          C1-S2-C5-N6 -165°; S2-C5-N6-H18 57°; S2-C5-C9-O10 -175°; C5-C9-O10-C11 -129°; C9-O10-C11-F12 59°                                    12.1